Electron affinities of radicals (calculated, gas phase, 298.15 K, ±0.6 kcal/mol):

| radical | anion | electron affinity (kcal/mol) |
| --- | --- | --- |
| COC([N]C(=O)c1ccccc1)[N+](=O)[O-] | COC([N-]C(=O)c1ccccc1)[N+](=O)[O-] | 89.3 |